Calculated electron affinities of radicals (gas phase, 298.15 K, machine-learned potential, ±2 kJ/mol)

| radical | anion | electron affinity (kJ/mol) |
| --- | --- | --- |
| CSc1c[nH]c([NH])n1 | CSc1c[nH]c([NH-])n1 | 158.7 |
| [NH]Cc1cccc(S(=O)(=O)NCC=O)c1 | [NH-]Cc1cccc(S(=O)(=O)NCC=O)c1 | 166.2 |
| CC(=O)OCC=CC(=O)[CH]O | CC(=O)OCC=CC(=O)[CH-]O | 181.5 |
| CSC1=C[N]C(N)=N1 | CSc1c[n-]c(N)n1 | 190.1 |
| [CH2]C(=O)OCC=CC(=O)CO | [CH2-]C(=O)OCC=CC(=O)CO | 215.9 |
| N#C[C](CC1CO1)c1ccc(Cl)cc1 | N#C[C-](CC1CO1)c1ccc(Cl)cc1 | 220.0 |
| CC(=O)OCC=CC(=O)C[O] | CC(=O)OCC=CC(=O)C[O-] | 240.8 |
| NCc1cccc(S(=O)(=O)N[CH]C=O)c1 | NCc1cccc(S(=O)(=O)N[CH-]C=O)c1 | 250.3 |
| NCc1cccc(S(=O)(=O)[N]CC=O)c1 | NCc1cccc(S(=O)(=O)[N-]CC=O)c1 | 349.1 |